## Effects of one substituent (calculated, isolated molecules, 298.15 K, from a machine-learned potential, ±0.02 eV)

### Bond dissociation enthalpy

substituent	molecule	product	bond dissociation enthalpy (eV)
methylthio	CSC(O)C(=O)CBr	CS[CH]O + O=[C]CBr	3.386
benzyl	O=C(CBr)C(O)Cc1ccccc1	O=[C]CBr + O[CH]Cc1ccccc1	3.496
aminomethyl	NCC(O)C(=O)CBr	NC[CH]O + O=[C]CBr	3.475
2-thienyl	O=C(CBr)C(O)c1cccs1	O=[C]CBr + O[CH]c1cccs1	2.958
H	O=C(CO)CBr	O=[C]CBr + [CH2]O	3.510
chloro	O=C(CBr)C(O)Cl	O=[C]CBr + O[CH]Cl	3.452

substituent	molecule	product	bond dissociation enthalpy (eV)
carbamoyl	NCCNC(=O)NCC(N)=O	[NH]C(=O)NCCN + [CH2]C(N)=O	3.912
ethynyl	C#CCNC(=O)NCCN	C#C[CH2] + [NH]C(=O)NCCN	3.355
methyl	CCNC(=O)NCCN	[CH2]C + [NH]C(=O)NCCN	3.889
tert-butyl	CC(C)(C)CNC(=O)NCCN	[CH2]C(C)(C)C + [NH]C(=O)NCCN	3.976
cyclopropyl	NCCNC(=O)NCC1CC1	[NH]C(=O)NCCN + [CH2]C1CC1	3.784
chloro	NCCNC(=O)NCCl	[NH]C(=O)NCCN + [CH2]Cl	3.929
H	CNC(=O)NCCN	[CH3] + [NH]C(=O)NCCN	3.864
vinyl	C=CCNC(=O)NCCN	[CH2]C=C + [NH]C(=O)NCCN	3.289
hydroxy	NCCNC(=O)NCO	[NH]C(=O)NCCN + [CH2]O	4.084
carboxy	NCCNC(=O)NCC(=O)O	[NH]C(=O)NCCN + [CH2]C(=O)O	3.826
hydroxymethyl	NCCNC(=O)NCCO	[NH]C(=O)NCCN + [CH2]CO	4.141
methylsulfonyl	CS(=O)(=O)CNC(=O)NCCN	[CH2]S(C)(=O)=O + [NH]C(=O)NCCN	4.222

### Proton affinity

substituent	molecule	product	proton affinity (eV)
4-fluorophenyl	COC(=O)CC(OC(C)=O)c1ccc(F)cc1	COC(=O)CC(OC(C)=[OH+])c1ccc(F)cc1	9.242
carboxy	COC(=O)CC(OC(C)=O)C(=O)O	COC(=O)CC(OC(C)=[OH+])C(=O)O	8.797
H	COC(=O)CCOC(C)=O	COC(=O)CCOC(C)=[OH+]	9.229
isopropenyl	C=C(C)C(CC(=O)OC)OC(C)=O	C=C(C)C(CC(=O)OC)OC(C)=[OH+]	9.329
cyanomethyl	COC(=O)CC(CC#N)OC(C)=O	COC(=O)CC(CC#N)OC(C)=[OH+]	8.943
2-oxopropyl	COC(=O)CC(CC(C)=O)OC(C)=O	COC(=O)CC(CC(C)=O)OC(C)=[OH+]	9.295
vinyl	C=CC(CC(=O)OC)OC(C)=O	C=CC(CC(=O)OC)OC(C)=[OH+]	9.196